**Vibrations (computed, isolated molecules, harmonic)**

**C[C@H]1C[C@@H](F)[C@@H](NC(=O)c2[nH]ncc2S(=O)(=O)c2nnno2)C1, C11H13FN6O4S**

Harmonic vibrations (cm^-1): 20, 33, 42, 49, 56, 58, 76, 85, 125, 144, 171, 194, 198, 213, 241, 260, 286, 302, 303, 338, 350, 366, 382, 408, 430, 437, 521, 570, 596, 610, 616, 633, 647, 673, 678, 692, 703, 735, 738, 791, 810, 849, 860, 895, 899, 937, 950, 952, 954, 1007, 1024, 1028, 1053, 1054, 1090, 1098, 1120, 1146, 1165, 1184, 1199, 1207, 1212, 1253, 1273, 1289, 1294, 1322, 1323, 1342, 1352, 1358, 1364, 1380, 1386, 1399, 1411, 1419, 1442, 1445, 1480, 1490, 1500, 1506, 1508, 1526, 1572, 1617, 1729, 3031, 3034, 3044, 3066, 3093, 3106, 3108, 3112, 3116, 3121, 3274, 3542, 3626
Zero-point energy: 698 kJ/mol
Entropy at 298.15 K (vibrations below 60 cm^-1 counted as 60): 626.6 J/(mol K)
Rotational constants (GHz): 0.372, 0.199, 0.160

**N#Cc1cccc(C(=O)OCO)c1, C9H7NO3**

Harmonic vibrations (cm^-1): 42, 67, 97, 138, 154, 186, 199, 307, 343, 384, 424, 439, 483, 531, 556, 570, 595, 687, 694, 773, 800, 838, 894, 942, 963, 966, 1014, 1016, 1072, 1104, 1123, 1147, 1186, 1214, 1303, 1310, 1339, 1342, 1422, 1457, 1462, 1520, 1523, 1633, 1651, 1764, 2283, 3080, 3183, 3200, 3211, 3220, 3227, 3802
Zero-point energy: 388 kJ/mol
Entropy at 298.15 K (vibrations below 60 cm^-1 counted as 60): 441.8 J/(mol K)
Rotational constants (GHz): 1.581, 0.441, 0.353

**C[S@](=O)c1cccs1, C5H6OS2**

Harmonic vibrations (cm^-1): 42, 126, 164, 235, 276, 312, 362, 454, 510, 572, 655, 695, 716, 758, 862, 865, 927, 948, 974, 1010, 1071, 1105, 1124, 1246, 1330, 1373, 1450, 1453, 1468, 1551, 3042, 3151, 3160, 3222, 3236, 3254
Zero-point energy: 261 kJ/mol
Entropy at 298.15 K (vibrations below 60 cm^-1 counted as 60): 376.4 J/(mol K)
Rotational constants (GHz): 3.092, 1.089, 0.888